Effects of one substituent, computed (gas phase, 298.15 K, machine-learned potential, ±0.02 eV)

Hydration of the carbonyl group with O:

substituent    molecule                   product                      reaction enthalpy (eV)
amino          NCC(=O)C(=O)O              NCC(O)(O)C(=O)O              -0.557
carboxy        O=C(O)CC(=O)C(=O)O         O=C(O)CC(O)(O)C(=O)O         -0.468
methoxymethyl  COCCC(=O)C(=O)O            COCCC(O)(O)C(=O)O            -0.442
chloro         O=C(O)C(=O)CCl             O=C(O)C(O)(O)CCl             -0.441
hydroxymethyl  O=C(O)C(=O)CCO             O=C(O)C(O)(O)CCO             -0.367
4-cyanophenyl  N#Cc1ccc(CC(=O)C(=O)O)cc1  N#Cc1ccc(CC(O)(O)C(=O)O)cc1  -0.363
cyanomethyl    N#CCCC(=O)C(=O)O           N#CCCC(O)(O)C(=O)O           -0.350
benzyl         O=C(O)C(=O)CCc1ccccc1      O=C(O)C(O)(O)CCc1ccccc1      -0.303

Proton affinity:

substituent                molecule                              product                                   proton affinity (eV)
4-nitrophenyl              C=CCCC(C(=O)O)c1ccc([N+](=O)[O-])cc1  C=CCCC(C(O)=[OH+])c1ccc([N+](=O)[O-])cc1  8.472
4-chlorophenyl             C=CCCC(C(=O)O)c1ccc(Cl)cc1            C=CCCC(C(O)=[OH+])c1ccc(Cl)cc1            8.542
H                          C=CCCCC(=O)O                          C=CCCCC(O)=[OH+]                          8.543
4-(trifluoromethyl)phenyl  C=CCCC(C(=O)O)c1ccc(C(F)(F)F)cc1      C=CCCC(C(O)=[OH+])c1ccc(C(F)(F)F)cc1      8.597
silyl                      C=CCCC([SiH3])C(=O)O                  C=CCCC([SiH3])C(O)=[OH+]                  8.598
carboxymethyl              C=CCCC(CC(=O)O)C(=O)O                 C=CCCC(CC(=O)O)C(O)=[OH+]                 9.068

substituent    molecule          product               proton affinity (eV)
H              O=CCCCl           [OH+]=CCCCl           8.128
hydroxy        O=C(O)CCCl        OC(=[OH+])CCCl        8.338
hydroxymethyl  O=C(CO)CCCl       OCC(=[OH+])CCCl       8.508
methyl         CC(=O)CCCl        CC(=[OH+])CCCl        8.550
methoxy        COC(=O)CCCl       COC(=[OH+])CCCl       8.642
propynyl       CC#CC(=O)CCCl     CC#CC(=[OH+])CCCl     8.718
2-furyl        O=C(CCCl)c1ccco1  [OH+]=C(CCCl)c1ccco1  8.982